Computed bond strengths (isolated molecules, 298.15 K, from a machine-learned potential, ±2 kJ/mol):

C[Si](C)(C)OC=Cc1ccccc1

| bond | radicals formed | bond dissociation enthalpy (kJ/mol) |
| --- | --- | --- |
| C-C | [CH]=CO[Si](C)(C)C + phenyl radical ([c]1ccccc1) | 492.9 |
| C-H | C[Si](C)(C)OC=Cc1cc[c]cc1 + hydrogen atom ([H]) | 472.1 |
| C-H | C[Si](C)(C)OC=Cc1[c]cccc1 + hydrogen atom ([H]) | 470.2 |
| C-H | C[Si](C)(C)OC=Cc1c[c]ccc1 + hydrogen atom ([H]) | 469.5 |
| C-O | C[Si](C)(C)[O] + [CH]=Cc1ccccc1 | 464.3 |
| C-H | C[Si](C)(C)O[C]=Cc1ccccc1 + hydrogen atom ([H]) | 444.2 |
| C-H | C[Si](C)(C)OC=[C]c1ccccc1 + hydrogen atom ([H]) | 439.0 |
| C-H | [CH2][Si](C)(C)OC=Cc1ccccc1 + hydrogen atom ([H]) | 426.1 |
| C-Si | methyl radical ([CH3]) + C[Si](C)OC=Cc1ccccc1 | 395.8 |
| O-Si | C[Si](C)C + [O]C=Cc1ccccc1 | 385.6 |

NC(O)(CCc1ccccc1)c1ccccc1

| bond | radicals formed | bond dissociation enthalpy (kJ/mol) |
| --- | --- | --- |
| C-H | NC(O)(CCc1cc[c]cc1)c1ccccc1 + hydrogen atom ([H]) | 472.8 |
| C-H | NC(O)(CCc1ccccc1)c1cc[c]cc1 + hydrogen atom ([H]) | 471.9 |
| C-H | NC(O)(CCc1[c]cccc1)c1ccccc1 + hydrogen atom ([H]) | 471.4 |
| C-H | NC(O)(CCc1ccccc1)c1[c]cccc1 + hydrogen atom ([H]) | 471.3 |
| C-H | NC(O)(CCc1c[c]ccc1)c1ccccc1 + hydrogen atom ([H]) | 471.1 |
| C-H | NC(O)(CCc1ccccc1)c1c[c]ccc1 + hydrogen atom ([H]) | 470.1 |
| O-H | NC([O])(CCc1ccccc1)c1ccccc1 + hydrogen atom ([H]) | 443.2 |
| C-C | [CH2]CC(N)(O)c1ccccc1 + phenyl radical ([c]1ccccc1) | 432.9 |
| N-H | [NH]C(O)(CCc1ccccc1)c1ccccc1 + hydrogen atom ([H]) | 428.5 |
| C-H | NC(O)([CH]Cc1ccccc1)c1ccccc1 + hydrogen atom ([H]) | 418.6 |
| C-C | N[C](O)CCc1ccccc1 + phenyl radical ([c]1ccccc1) | 412.5 |
| C-H | NC(O)(C[CH]c1ccccc1)c1ccccc1 + hydrogen atom ([H]) | 372.6 |
| C-O | N[C](CCc1ccccc1)c1ccccc1 + hydroxyl radical ([OH]) | 345.7 |
| C-C | [CH2]C(N)(O)c1ccccc1 + benzyl radical ([CH2]c1ccccc1) | 331.7 |
| C-N | amino radical ([NH2]) + O[C](CCc1ccccc1)c1ccccc1 | 324.8 |
| C-C | N[C](O)c1ccccc1 + [CH2]Cc1ccccc1 | 315.9 |

COC1CCN(SC)CC1

| bond | radicals formed | bond dissociation enthalpy (kJ/mol) |
| --- | --- | --- |
| C-H | COC1[CH]CN(SC)CC1 + hydrogen atom ([H]) | 423.1 |
| C-H | [CH2]OC1CCN(SC)CC1 + hydrogen atom ([H]) | 399.2 |
| C-H | CO[C]1CCN(SC)CC1 + hydrogen atom ([H]) | 398.2 |
| C-H | COC1C[CH]N(SC)CC1 + hydrogen atom ([H]) | 393.5 |
| C-H | [CH2]SN1CCC(OC)CC1 + hydrogen atom ([H]) | 392.9 |
| C-O | methoxy radical (C[O]) + CSN1CC[CH]CC1 | 362.1 |
| C-O | methyl radical ([CH3]) + CSN1CCC([O])CC1 | 350.7 |
| N-S | COC1CC[N]CC1 + C[S] | 259.7 |
| C-S | COC1CCN([S])CC1 + methyl radical ([CH3]) | 240.1 |

CC(CCS)N(C)C

| bond | radicals formed | bond dissociation enthalpy (kJ/mol) |
| --- | --- | --- |
| C-H | [CH2]C(CCS)N(C)C + hydrogen atom ([H]) | 426.4 |
| C-H | CC([CH]CS)N(C)C + hydrogen atom ([H]) | 409.5 |
| C-H | CC(C[CH]S)N(C)C + hydrogen atom ([H]) | 392.9 |
| C-H | C[C](CCS)N(C)C + hydrogen atom ([H]) | 386.0 |
| C-H | [CH2]N(C)C(C)CCS + hydrogen atom ([H]) | 384.6 |
| C-C | [CH2]C(C)N(C)C + [CH2]S | 353.0 |
| S-H | CC(CC[S])N(C)C + hydrogen atom ([H]) | 350.6 |
| C-C | methyl radical ([CH3]) + CN(C)[CH]CCS | 340.4 |
| C-C | C[CH]N(C)C + [CH2]CS | 337.7 |
| C-N | C[CH]CCS + C[N]C | 328.1 |
| C-N | C[N]C(C)CCS + methyl radical ([CH3]) | 324.0 |
| C-S | [CH2]CC(C)N(C)C + sulfanyl radical ([SH]) | 317.3 |